Bond dissociation enthalpies, computed (isolated molecules, 298.15 K, from a machine-learned potential, ±0.03 eV)

CC(C)(C)c1ccc(S(C)(=O)=O)c(S)c1:

bond	radicals formed	bond dissociation enthalpy (eV)
C-H	CC(C)(C)c1c[c]c(S(C)(=O)=O)c(S)c1 + [H] (hydrogen atom)	4.957
C-H	CC(C)(C)c1[c]cc(S(C)(=O)=O)c(S)c1 + [H] (hydrogen atom)	4.874
C-H	CC(C)(C)c1[c]c(S)c(S(C)(=O)=O)cc1 + [H] (hydrogen atom)	4.863
C-H	[CH2]S(=O)(=O)c1ccc(C(C)(C)C)cc1S + [H] (hydrogen atom)	4.528
C-H	[CH2]C(C)(C)c1ccc(S(C)(=O)=O)c(S)c1 + [H] (hydrogen atom)	4.430
C-C	C[C](C)C (tert-butyl radical) + CS(=O)(=O)c1cc[c]cc1S	4.319
C-S	CC(C)(C)c1c[c]c(S(C)(=O)=O)cc1 + [SH] (sulfanyl radical)	3.886
S-H	CC(C)(C)c1ccc(S(C)(=O)=O)c([S])c1 + [H] (hydrogen atom)	3.674
C-S	CC(C)(C)c1cc[c]c(S)c1 + C[S](=O)=O	3.660
C-C	[CH3] (methyl radical) + C[C](C)c1ccc(S(C)(=O)=O)c(S)c1	3.279
C-S	CC(C)(C)c1ccc([S](=O)=O)c(S)c1 + [CH3] (methyl radical)	3.176

CC(C)(C)c1ccc(S(C)(=O)=O)cc1S:

bond	radicals formed	bond dissociation enthalpy (eV)
C-H	CC(C)(C)c1c[c]c(S(C)(=O)=O)cc1S + [H] (hydrogen atom)	4.973
C-H	CC(C)(C)c1ccc(S(C)(=O)=O)[c]c1S + [H] (hydrogen atom)	4.912
C-H	CC(C)(C)c1[c]cc(S(C)(=O)=O)cc1S + [H] (hydrogen atom)	4.785
C-H	[CH2]S(=O)(=O)c1ccc(C(C)(C)C)c(S)c1 + [H] (hydrogen atom)	4.521
C-H	[CH2]C(C)(C)c1ccc(S(C)(=O)=O)cc1S + [H] (hydrogen atom)	4.307
C-C	C[C](C)C (tert-butyl radical) + CS(=O)(=O)c1cc[c]c(S)c1	4.147
C-S	CC(C)(C)c1cc[c]cc1S + C[S](=O)=O	3.627
C-S	CC(C)(C)c1[c]cc(S(C)(=O)=O)cc1 + [SH] (sulfanyl radical)	3.582
S-H	CC(C)(C)c1ccc(S(C)(=O)=O)cc1[S] + [H] (hydrogen atom)	3.544
C-C	[CH3] (methyl radical) + C[C](C)c1ccc(S(C)(=O)=O)cc1S	3.258
C-S	CC(C)(C)c1ccc([S](=O)=O)cc1S + [CH3] (methyl radical)	3.114

CC(C)c1ccc(C(C)(C)C)cc1C(N)=O:

bond	radicals formed	bond dissociation enthalpy (eV)
C-H	CC(C)c1[c]cc(C(C)(C)C)cc1C(N)=O + [H] (hydrogen atom)	4.827
C-H	CC(C)c1c[c]c(C(C)(C)C)cc1C(N)=O + [H] (hydrogen atom)	4.820
N-H	CC(C)c1ccc(C(C)(C)C)cc1C([NH])=O + [H] (hydrogen atom)	4.800
C-H	CC(C)c1ccc(C(C)(C)C)[c]c1C(N)=O + [H] (hydrogen atom)	4.766
C-H	[CH2]C(C)(C)c1ccc(C(C)C)c(C(N)=O)c1 + [H] (hydrogen atom)	4.425
C-H	[CH2]C(C)c1ccc(C(C)(C)C)cc1C(N)=O + [H] (hydrogen atom)	4.423
C-C	CC(C)c1cc[c]cc1C(N)=O + C[C](C)C (tert-butyl radical)	4.292
C-C	CC(C)c1[c]cc(C(C)(C)C)cc1 + N[C]=O	4.251
C-C	C[CH]C (isopropyl radical) + CC(C)(C)c1cc[c]c(C(N)=O)c1	4.214
C-N	CC(C)c1ccc(C(C)(C)C)cc1[C]=O + [NH2] (amino radical)	4.166
C-H	C[C](C)c1ccc(C(C)(C)C)cc1C(N)=O + [H] (hydrogen atom)	3.863
C-C	[CH3] (methyl radical) + C[CH]c1ccc(C(C)(C)C)cc1C(N)=O	3.317
C-C	C[C](C)c1ccc(C(C)C)c(C(N)=O)c1 + [CH3] (methyl radical)	3.312

CC(C)c1ccc(C(F)(F)F)c([N+](=O)[O-])c1:

bond	radicals formed	bond dissociation enthalpy (eV)
C-F	CC(C)c1ccc([C](F)F)c([N+](=O)[O-])c1 + [F] (fluorine atom)	5.138
C-H	CC(C)c1[c]c([N+](=O)[O-])c(C(F)(F)F)cc1 + [H] (hydrogen atom)	4.989
C-H	CC(C)c1c[c]c(C(F)(F)F)c([N+](=O)[O-])c1 + [H] (hydrogen atom)	4.953
C-H	CC(C)c1[c]cc(C(F)(F)F)c([N+](=O)[O-])c1 + [H] (hydrogen atom)	4.915
C-C	CC(C)c1cc[c]c([N+](=O)[O-])c1 + F[C](F)F	4.577
C-C	C[CH]C (isopropyl radical) + O=[N+]([O-])c1c[c]ccc1C(F)(F)F	4.473
C-H	[CH2]C(C)c1ccc(C(F)(F)F)c([N+](=O)[O-])c1 + [H] (hydrogen atom)	4.417
C-H	C[C](C)c1ccc(C(F)(F)F)c([N+](=O)[O-])c1 + [H] (hydrogen atom)	3.741
C-C	[CH3] (methyl radical) + C[CH]c1ccc(C(F)(F)F)c([N+](=O)[O-])c1	3.334
C-N	CC(C)c1c[c]c(C(F)(F)F)cc1 + O=[N+][O-]	2.900

CC(C)c1ccc(C=O)cc1F:

bond	radicals formed	bond dissociation enthalpy (eV)
C-F	CC(C)c1[c]cc(C=O)cc1 + [F] (fluorine atom)	5.426
C-H	CC(C)c1ccc(C=O)[c]c1F + [H] (hydrogen atom)	5.021
C-H	CC(C)c1c[c]c(C=O)cc1F + [H] (hydrogen atom)	4.942
C-H	CC(C)c1[c]cc(C=O)cc1F + [H] (hydrogen atom)	4.874
C-C	C[CH]C (isopropyl radical) + O=Cc1cc[c]c(F)c1	4.493
C-H	[CH2]C(C)c1ccc(C=O)cc1F + [H] (hydrogen atom)	4.405
C-C	CC(C)c1cc[c]cc1F + [CH]=O (formyl radical)	4.313
C-H	C[C](C)c1ccc(C=O)cc1F + [H] (hydrogen atom)	4.200
C-H	CC(C)c1ccc([C]=O)cc1F + [H] (hydrogen atom)	3.952
C-C	[CH3] (methyl radical) + C[CH]c1ccc(C=O)cc1F	3.251

CCc1cc(C(F)(F)F)ccc1NC(C)=O:

bond	radicals formed	bond dissociation enthalpy (eV)
C-F	CCc1cc([C](F)F)ccc1NC(C)=O + [F] (fluorine atom)	5.186
C-H	CCc1cc(C(F)(F)F)[c]cc1NC(C)=O + [H] (hydrogen atom)	4.952
C-H	CCc1[c]c(C(F)(F)F)ccc1NC(C)=O + [H] (hydrogen atom)	4.914
C-H	CCc1cc(C(F)(F)F)c[c]c1NC(C)=O + [H] (hydrogen atom)	4.912
C-C	CCc1c[c]ccc1NC(C)=O + F[C](F)F	4.848
C-N	CCc1[c]ccc(C(F)(F)F)c1 + CC([NH])=O	4.749
C-C	[CH2]C (ethyl radical) + CC(=O)Nc1[c]cc(C(F)(F)F)cc1	4.453
C-H	[CH2]Cc1cc(C(F)(F)F)ccc1NC(C)=O + [H] (hydrogen atom)	4.357
C-H	[CH2]C(=O)Nc1ccc(C(F)(F)F)cc1CC + [H] (hydrogen atom)	4.248
N-H	CCc1cc(C(F)(F)F)ccc1[N]C(C)=O + [H] (hydrogen atom)	4.164
C-C	CCc1cc(C(F)(F)F)ccc1N[C]=O + [CH3] (methyl radical)	3.825
C-H	C[CH]c1cc(C(F)(F)F)ccc1NC(C)=O + [H] (hydrogen atom)	3.812
C-N	CCc1cc(C(F)(F)F)ccc1[NH] + C[C]=O (acetyl radical)	3.571
C-C	[CH3] (methyl radical) + [CH2]c1cc(C(F)(F)F)ccc1NC(C)=O	3.373

CCc1cc(C(N)=O)ccc1C(F)(F)F:

bond	radicals formed	bond dissociation enthalpy (eV)
C-F	CCc1cc(C(N)=O)ccc1[C](F)F + [F] (fluorine atom)	5.156
C-H	CCc1cc(C(N)=O)c[c]c1C(F)(F)F + [H] (hydrogen atom)	4.936
C-H	CCc1cc(C(N)=O)[c]cc1C(F)(F)F + [H] (hydrogen atom)	4.843
C-H	CCc1[c]c(C(N)=O)ccc1C(F)(F)F + [H] (hydrogen atom)	4.824
N-H	CCc1cc(C([NH])=O)ccc1C(F)(F)F + [H] (hydrogen atom)	4.804
C-C	CCc1[c]ccc(C(N)=O)c1 + F[C](F)F	4.733
C-C	[CH2]C (ethyl radical) + NC(=O)c1c[c]c(C(F)(F)F)cc1	4.482
C-H	[CH2]Cc1cc(C(N)=O)ccc1C(F)(F)F + [H] (hydrogen atom)	4.437
C-C	CCc1c[c]ccc1C(F)(F)F + N[C]=O	4.346
C-N	CCc1cc([C]=O)ccc1C(F)(F)F + [NH2] (amino radical)	4.280
C-H	C[CH]c1cc(C(N)=O)ccc1C(F)(F)F + [H] (hydrogen atom)	3.807
C-C	[CH3] (methyl radical) + [CH2]c1cc(C(N)=O)ccc1C(F)(F)F	3.390

CCc1cc(Cc2ccccc2)ccc1C#N:

bond	radicals formed	bond dissociation enthalpy (eV)
C-C	CCc1[c]ccc(Cc2ccccc2)c1 + [C]#N	5.877
C-H	CCc1cc(Cc2ccccc2)c[c]c1C#N + [H] (hydrogen atom)	4.947
C-H	CCc1cc(Cc2ccccc2)[c]cc1C#N + [H] (hydrogen atom)	4.921
C-H	CCc1[c]c(Cc2ccccc2)ccc1C#N + [H] (hydrogen atom)	4.903
C-H	CCc1cc(Cc2cc[c]cc2)ccc1C#N + [H] (hydrogen atom)	4.901
C-H	CCc1cc(Cc2[c]cccc2)ccc1C#N + [H] (hydrogen atom)	4.885
C-H	CCc1cc(Cc2c[c]ccc2)ccc1C#N + [H] (hydrogen atom)	4.884
C-C	[CH2]C (ethyl radical) + N#Cc1[c]cc(Cc2ccccc2)cc1	4.562
C-H	[CH2]Cc1cc(Cc2ccccc2)ccc1C#N + [H] (hydrogen atom)	4.432
C-C	CCc1c[c]ccc1C#N + [CH2]c1ccccc1 (benzyl radical)	3.962
C-C	[CH2]c1ccc(C#N)c(CC)c1 + [c]1ccccc1 (phenyl radical)	3.907
C-H	C[CH]c1cc(Cc2ccccc2)ccc1C#N + [H] (hydrogen atom)	3.783
C-H	CCc1cc([CH]c2ccccc2)ccc1C#N + [H] (hydrogen atom)	3.588
C-C	[CH3] (methyl radical) + [CH2]c1cc(Cc2ccccc2)ccc1C#N	3.369